Calculated isomers (gas phase, 298.15 K, machine-learned potential, ±0.4 kcal/mol):

**C5H4ClNO2S**

isomer: enthalpy above the lowest of these (kcal/mol)
CC(=O)Oc1csc(Cl)n1: 0.0
O=C(OCCl)c1cscn1: 0.4
CC(=O)Oc1nc(Cl)cs1: 1.1
O=[N+]([O-])c1ccc(CCl)s1: 68.6

**C5H8F2O2**

COC(=O)CCC(F)F: 0.0
CC(=O)C[C@@H](O)C(F)F: 6.8
CCC(=O)[C@@H](O)C(F)F: 9.5
C[C@@H](CF)OC(=O)CF: 11.9
COC(=O)[C@@H](F)CCF: 12.6
C=CCC(O)(O)C(F)F: 16.9
O=C(CCF)[C@@H](O)CF: 19.7
COCC(=O)CC(F)F: 24.3
CO[C@@H](C=O)CC(F)F: 27.2
CO[C@@H](O)/C=C/C(F)F: 31.8
O[C@@H](C[C@@H]1CO1)C(F)F: 37.1
FC(F)COC[C@@H]1CO1: 50.8